# Calculated reaction enthalpies from bond strengths (isolated molecules, 298.15 K, bond dissociation enthalpies in kcal/mol, ±0.5 kcal/mol)

CP(C)CC=[N+]=[N-] + hydrogen chloride (Cl) -> [N-]=[N+]=CCCl + CPC
Broken: C-P in CP(C)CC=[N+]=[N-] 55.2, Cl-H in hydrogen chloride (Cl) 103.0
Formed: C-Cl in [N-]=[N+]=CCCl 66.6, P-H in CPC 80.1
ΔH = 158.2 - 146.7 = 11.5 kcal/mol

CC=C=CCC(C)=O + chlorine (ClCl) -> CC=C=CCl + CC(=O)CCl
Broken: C-C in CC=C=CCC(C)=O 72.8, Cl-Cl in chlorine (ClCl) 57.8
Formed: C-Cl in CC=C=CCl 71.1, C-Cl in CC(=O)CCl 76.2
ΔH = 130.6 - 147.3 = -16.7 kcal/mol